Computed enthalpies of isomers (isolated molecules, 298.15 K):

C4H4FNS (±0.3 kcal/mol)

{"isomer": "C=C[C@@H](F)SC#N", "enthalpy_above_the_lowest_of_these_kcal_per_mol": 27.3}
{"isomer": "Cc1cc(F)ns1", "enthalpy_above_the_lowest_of_these_kcal_per_mol": 0.0}

C15H18N2O2S (±0.9 kcal/mol)

{"isomer": "CC(C)(C)c1cccc(NS(=O)(=O)c2cccnc2)c1", "enthalpy_above_the_lowest_of_these_kcal_per_mol": 7.8}
{"isomer": "COC(=O)c1cc(CC2CCCCC2)c2snnc2c1", "enthalpy_above_the_lowest_of_these_kcal_per_mol": 2.1}
{"isomer": "CO[C@@H]1CC[C@@](C#Cc2cncnc2)(OC2CC2)CS1", "enthalpy_above_the_lowest_of_these_kcal_per_mol": 87.0}
{"isomer": "C[C@@H]([C@@H]1CSCO1)[C@@H]1Cc2c(ccc3n[nH]cc23)CO1", "enthalpy_above_the_lowest_of_these_kcal_per_mol": 24.7}
{"isomer": "CCOC(=O)[C@@H]1C[C@@H](C#N)S[C@H](Nc2ccccc2)C1", "enthalpy_above_the_lowest_of_these_kcal_per_mol": 0.0}

C11H14S (±0.2 kcal/mol)

{"isomer": "CCc1cccc(/C=C\\CS)c1", "enthalpy_above_the_lowest_of_these_kcal_per_mol": 1.7}
{"isomer": "CCc1cccc(/C=C/CS)c1", "enthalpy_above_the_lowest_of_these_kcal_per_mol": 0.0}

C10H8ClN (±0.2 kcal/mol)

{"isomer": "C/C(Cl)=C\\c1ccc(C#N)cc1", "enthalpy_above_the_lowest_of_these_kcal_per_mol": 0.6}
{"isomer": "C/C(Cl)=C/c1ccc(C#N)cc1", "enthalpy_above_the_lowest_of_these_kcal_per_mol": 0.0}

C7H6FNO (±0.2 kcal/mol)

{"isomer": "C=C/C=C(/F)C(=O)CC#N", "enthalpy_above_the_lowest_of_these_kcal_per_mol": 1.5}
{"isomer": "C=C/C=C(\\F)C(=O)CC#N", "enthalpy_above_the_lowest_of_these_kcal_per_mol": 0.0}

C14H13FO2 (±0.3 kcal/mol)

{"isomer": "CC(=O)O/C=C/C=C/C=C/c1ccc(F)cc1", "enthalpy_above_the_lowest_of_these_kcal_per_mol": 0.0}
{"isomer": "CC(=O)O/C=C/C=C/C=C\\c1ccc(F)cc1", "enthalpy_above_the_lowest_of_these_kcal_per_mol": 2.3}
{"isomer": "CC(=O)O/C=C/C=C\\C=C/c1ccc(F)cc1", "enthalpy_above_the_lowest_of_these_kcal_per_mol": 3.7}
{"isomer": "CC(=O)O/C=C/C=C\\C=C\\c1ccc(F)cc1", "enthalpy_above_the_lowest_of_these_kcal_per_mol": 1.3}

C14H15N (±0.7 kcal/mol)

{"isomer": "C=C(/C=C/c1ccc(C#N)cc1)C(C)C", "enthalpy_above_the_lowest_of_these_kcal_per_mol": 0.0}
{"isomer": "CC(C)(C)C=C=Cc1ccc(C#N)cc1", "enthalpy_above_the_lowest_of_these_kcal_per_mol": 10.8}
{"isomer": "C=C(/C=C/C(C)C)c1ccc(C#N)cc1", "enthalpy_above_the_lowest_of_these_kcal_per_mol": 1.4}
{"isomer": "C=C[C@@H](C#N)C[C@@H](C=C)c1ccccc1", "enthalpy_above_the_lowest_of_these_kcal_per_mol": 10.6}
{"isomer": "CC(C)CC=C=Cc1ccc(C#N)cc1", "enthalpy_above_the_lowest_of_these_kcal_per_mol": 13.4}
{"isomer": "CC(C)C=C=CCc1ccc(C#N)cc1", "enthalpy_above_the_lowest_of_these_kcal_per_mol": 15.4}
{"isomer": "CC[C@@H]1C[C@H]1/C=C/c1ccc(C#N)cc1", "enthalpy_above_the_lowest_of_these_kcal_per_mol": 9.3}
{"isomer": "N#CC[C@@H]1C[C@H]1/C=C\\Cc1ccccc1", "enthalpy_above_the_lowest_of_these_kcal_per_mol": 13.5}
{"isomer": "CC/C=C/[C@@H]1C[C@H]1c1ccc(C#N)cc1", "enthalpy_above_the_lowest_of_these_kcal_per_mol": 11.9}
{"isomer": "Cc1ccc([C@@H]2C[C@@H]2/C=C/CC#N)cc1", "enthalpy_above_the_lowest_of_these_kcal_per_mol": 12.5}
{"isomer": "C=CCC[C@@H](C=C)c1ccc(C#N)cc1", "enthalpy_above_the_lowest_of_these_kcal_per_mol": 9.7}
{"isomer": "C=C(C)/C=C/C=C/C=C/c1ccncc1", "enthalpy_above_the_lowest_of_these_kcal_per_mol": 17.2}

C12H14BrNO (±0.7 kcal/mol)

{"isomer": "CN(C)[C@@H]1c2ccccc2C[C@H]1C(=O)Br", "enthalpy_above_the_lowest_of_these_kcal_per_mol": 0.0}
{"isomer": "O=C(CC1CCCC1)c1ccnc(Br)c1", "enthalpy_above_the_lowest_of_these_kcal_per_mol": 1.3}